Calculated interaction energies of COCC(O)O and tetrahydrofuran, C1CCOC1, H···O (gas phase, molecules kept rigid in the shapes that they have in contact, zero with the same shapes far apart, from a machine-learned potential, ±0.004 eV):

{"distance_angstrom": 1.43, "interaction_energy_ev": -0.080}
{"distance_angstrom": 1.63, "interaction_energy_ev": -0.299}
{"distance_angstrom": 1.83, "interaction_energy_ev": -0.345}
{"distance_angstrom": 2.03, "interaction_energy_ev": -0.321}
{"distance_angstrom": 2.23, "interaction_energy_ev": -0.274}
{"distance_angstrom": 2.53, "interaction_energy_ev": -0.201}
{"distance_angstrom": 2.83, "interaction_energy_ev": -0.143}
{"distance_angstrom": 3.33, "interaction_energy_ev": -0.080}
{"distance_angstrom": 3.83, "interaction_energy_ev": -0.046}
{"distance_angstrom": 4.83, "interaction_energy_ev": -0.018}
{"distance_angstrom": 5.83, "interaction_energy_ev": -0.009}
{"distance_angstrom": 7.83, "interaction_energy_ev": -0.003}